A distorted molecule: computed positions (Å), displacements from the relaxed shape (Å), forces (meV/Å, ±9) and work on the way back, half of force times distance (meV); atoms in the order of the SMILES, hydrogens last

C=C[C@@H](N/C=C/C)C1CCC1:

atom x y z dx dy dz Fx Fy Fz work
C1 -0.487 -0.745 -2.834 -0.003 -0.073 -0.058 352 1060 5846 209
C2 -0.717 -0.049 -1.591 0.114 -0.118 0.135 -4304 2778 -7085 887
C3 -0.339 -0.187 -0.186 0.004 -0.012 0.144 282 -1797 -2501 169
N4 0.104 1.042 0.266 -0.134 -0.004 0.043 4283 3353 582 281
C5 1.423 1.546 -0.353 -0.005 0.047 0.003 -4296 -2223 -107 42
C6 2.543 1.937 0.139 0.085 -0.105 -0.160 -3551 537 9738 958
C7 3.629 2.605 -0.336 -0.027 -0.014 0.050 2935 1448 -3271 132
C8 -1.492 -0.628 0.687 -0.005 -0.022 0.121 -411 4075 -5271 363
C9 -1.252 -1.069 2.001 -0.099 0.016 0.001 5415 2421 5780 246
C10 -2.227 -2.039 1.739 0.019 0.125 -0.100 -3526 -8819 11175 1143
C11 -2.067 -1.988 0.431 0.076 -0.009 0.122 -3917 2228 -10471 798
H12 0.237 -1.505 -2.528 0.020 -0.014 0.146 -163 -637 -1636 117
H13 -1.037 -0.572 -3.767 -0.150 -0.091 -0.007 709 -68 637 52
H14 -1.439 0.923 -1.874 0.083 0.026 -0.033 1559 -2280 1367 -13
H15 0.449 -0.925 -0.403 0.058 0.070 -0.046 330 -709 1634 53
H16 0.285 0.936 1.246 -0.019 -0.062 0.016 138 360 742 7
H17 1.358 1.481 -1.386 -0.086 0.056 0.051 -370 -29 -2010 36
H18 2.462 2.083 1.454 0.040 -0.016 0.071 178 -820 -3360 109
H19 3.736 3.722 -0.179 -0.022 0.035 0.009 -128 -1560 -153 27
H20 3.593 2.268 -1.362 0.010 -0.219 0.103 316 1201 -1372 201
H21 4.452 2.001 -0.076 -0.127 -0.141 -0.025 1769 212 1053 140
H22 -2.273 0.244 0.652 -0.031 0.060 0.057 1132 -1702 -127 72
H23 -1.344 -0.325 2.858 -0.090 0.050 0.040 112 -1062 -903 50
H24 -0.185 -1.509 2.011 -0.026 0.022 -0.020 -1458 471 375 -20
H25 -1.993 -3.207 2.260 0.053 -0.055 0.014 -618 2913 -1166 105
H26 -3.202 -1.873 2.185 0.003 -0.062 -0.031 -222 481 -309 10
H27 -1.484 -2.671 -0.060 -0.062 0.000 0.068 2072 -1494 -802 92
H28 -2.994 -1.927 -0.304 0.064 0.077 -0.027 1384 -338 1617 -9

Sum of the work: 6254 meV. Energy above the relaxed shape: 6390 meV